Conformers, calculated (gas phase, atoms numbered as in the SMILES, hydrogens last, ±0.004 eV):

CO[C@@H]1O[C@H](/C=N/O)C[C@@H](C(=O)CP(C)C)[C@H]1CCO

conformer  shape                                                                                                                                                                                                              ΔE (eV)
1          C1-O2-C3-O4 -68°; O4-C5-C6-N7 -134°; C6-N7-O8-H27 -179°; C9-C10-C11-O12 98°; C10-C11-C13-P14 -90°; O2 on C3 equatorial; C6 on C5 equatorial; C11 on C10 axial; C18 on C17 equatorial                               0.000
2          C1-O2-C3-O4 -73°; O4-C5-C6-N7 -144°; C6-N7-O8-H27 -175°; C9-C10-C11-O12 125°; C10-C11-C13-P14 -83°; O2 on C3 axial; C6 on C5 axial; C11 on C10 equatorial; C18 on C17 axial                                        0.023
3          C1-O2-C3-O4 -68°; O4-C5-C6-N7 123°; C6-N7-O8-H27 179°; C9-C10-C11-O12 113°; C10-C11-C13-P14 106°; O2 on C3 equatorial; C6 on C5 equatorial; C11 on C10 axial; C18 on C17 equatorial                                0.091
4          C1-O2-C3-O4 -66°; O4-C5-C6-N7 128°; C6-N7-O8-H27 179°; C9-C10-C11-O12 84°; C10-C11-C13-P14 166°; O2 on C3 equatorial; C6 on C5 equatorial; C11 on C10 axial; C18 on C17 equatorial                                 0.105
5          C1-O2-C3-O4 49°; O4-C5-C6-N7 130°; C6-N7-O8-H27 178°; C9-C10-C11-O12 45°; C10-C11-C13-P14 94°; O2 on C3 equatorial; C6 on C5 equatorial; C11 on C10 axial; C18 on C17 equatorial; hydrogen bond O20-H···O2 1.86 Å  0.156

C=C(C)CCCC(F)F

conformer  shape                                                                     ΔE (eV)
1          C1-C2-C4-C5 119°; C2-C4-C5-C6 -59°; C4-C5-C6-C7 -179°; C5-C6-C7-F8 179°   0.000
2          C1-C2-C4-C5 -121°; C2-C4-C5-C6 55°; C4-C5-C6-C7 60°; C5-C6-C7-F8 175°     0.007
3          C1-C2-C4-C5 1°; C2-C4-C5-C6 -180°; C4-C5-C6-C7 -179°; C5-C6-C7-F8 178°    0.014
4          C1-C2-C4-C5 -112°; C2-C4-C5-C6 179°; C4-C5-C6-C7 -179°; C5-C6-C7-F8 -64°  0.018
5          C1-C2-C4-C5 120°; C2-C4-C5-C6 -66°; C4-C5-C6-C7 81°; C5-C6-C7-F8 61°      0.030

CN(C)C1=C[C@@H]1C(N)=O

conformer  shape                                                   ΔE (eV)
1          C1-N2-C4-C5 16°; C5-C6-C7-N8 -24°; C6-C7-N8-H18 19°     0.000
2          C1-N2-C4-C5 -165°; C5-C6-C7-N8 -23°; C6-C7-N8-H18 173°  0.022

O=C1OC[C@@H](OC(F)(F)F)[C@@H]1O

conformer  shape                                                      ΔE (eV)
1          C4-C5-O6-C7 -86°; C5-O6-C7-F8 177°; C5-C11-O12-H17 -145°   0.000
2          C4-C5-O6-C7 -157°; C5-O6-C7-F8 -62°; C5-C11-O12-H17 -144°  0.022
3          C4-C5-O6-C7 -151°; C5-O6-C7-F8 -58°; C5-C11-O12-H17 -167°  0.063
4          C4-C5-O6-C7 -98°; C5-O6-C7-F8 176°; C5-C11-O12-H17 -166°   0.066
5          C4-C5-O6-C7 90°; C5-O6-C7-F8 -53°; C5-C11-O12-H17 -143°    0.142

O=C1OC[C@@H](OC(F)(F)F)[C@H]1O

conformer  shape                                                      ΔE (eV)
1          C4-C5-O6-C7 -103°; C5-O6-C7-F8 58°; C5-C11-O12-H17 129°    0.000
2          C4-C5-O6-C7 -135°; C5-O6-C7-F8 64°; C5-C11-O12-H17 131°    0.008
3          C4-C5-O6-C7 -166°; C5-O6-C7-F8 -115°; C5-C11-O12-H17 132°  0.066
4          C4-C5-O6-C7 -160°; C5-O6-C7-F8 -57°; C5-C11-O12-H17 172°   0.097
5          C4-C5-O6-C7 -90°; C5-O6-C7-F8 177°; C5-C11-O12-H17 171°    0.124

COC(=O)[C@@](O)([C@H]1CCOCOC1)n1ncnn1

conformer  shape                                                                                                                       ΔE (eV)
1          C1-O2-C3-O4 4°; O2-C3-C5-O6 -178°; C3-C5-O6-H22 -12°; C3-C5-C7-C8 -60°; C3-C5-N14-N15 30°; hydrogen bond O6-H···O4 2.01 Å   0.000
2          C1-O2-C3-O4 -1°; O2-C3-C5-O6 5°; C3-C5-O6-H22 -46°; C3-C5-C7-C8 177°; C3-C5-N14-N15 73°                                     0.074
3          C1-O2-C3-O4 -4°; O2-C3-C5-O6 12°; C3-C5-O6-H22 -33°; C3-C5-C7-C8 -65°; C3-C5-N14-N15 -160°                                  0.078
4          C1-O2-C3-O4 5°; O2-C3-C5-O6 -176°; C3-C5-O6-H22 -14°; C3-C5-C7-C8 71°; C3-C5-N14-N15 -170°; hydrogen bond O6-H···O4 1.96 Å  0.079
5          C1-O2-C3-O4 -2°; O2-C3-C5-O6 31°; C3-C5-O6-H22 -55°; C3-C5-C7-C8 171°; C3-C5-N14-N15 -81°                                   0.080